Distorted molecules, calculated positions (Å) and forces (eV/Å, ±0.009). Atoms in the order of the SMILES, hydrogens last

# COC[C@H]1N[C@@H]1c1cccs1

Energy above the relaxed shape: 4.56 eV

atom x y z Fx Fy Fz
C1 -3.46 0.28 -1.36 -12.88 4.31 -1.52
O2 -2.44 0.42 -0.70 7.28 -0.98 6.14
C3 -1.31 0.79 -1.41 -1.02 -5.13 -2.96
C4 -0.12 0.71 -0.63 2.91 4.29 -3.98
N5 -0.26 1.29 0.74 4.17 2.35 -0.51
C6 0.10 -0.01 0.48 -2.89 -8.95 5.01
C7 1.33 -0.67 0.94 2.82 0.56 -0.07
C8 2.48 0.09 1.39 -4.08 -1.62 -0.20
C9 3.54 -0.74 1.70 0.50 -4.26 -1.76
C10 3.41 -2.13 1.26 -3.81 4.25 0.43
S11 1.68 -2.45 0.72 1.88 3.23 0.75
H12 -4.52 0.05 -0.71 3.08 0.21 -0.91
H13 -3.87 1.43 -1.67 0.75 -2.32 -0.27
H14 -3.65 -0.33 -2.16 0.91 -1.71 -2.14
H15 -1.54 1.70 -1.79 0.00 3.24 -1.41
H16 -1.27 0.02 -2.32 0.30 1.61 1.40
H17 0.90 0.90 -1.23 -2.40 0.46 1.29
H18 -1.15 1.38 1.07 -2.69 0.15 0.32
H19 -0.79 -0.79 0.67 1.69 1.47 -0.30
H20 2.27 1.11 1.71 0.55 -0.19 -0.33
H21 4.44 -0.43 2.10 1.37 0.52 0.64
H22 3.99 -2.97 1.34 1.57 -1.50 0.39

Bond to hydrogen, length, relaxed length, force on H away from its neighbour:
C1–H12 1.26 1.08 -3.09
C1–H13 1.26 1.10 -2.30
C1–H14 1.02 1.10 2.52
C3–H15 1.01 1.09 3.44
C3–H16 1.19 1.09 -2.10
C4–H17 1.20 1.08 -2.62
N5–H18 0.95 1.02 2.64
C6–H19 1.20 1.09 -2.26
C8–H20 1.09 1.08 -0.38
C9–H21 1.03 1.08 1.60
C10–H22 1.02 1.07 2.15

# CC(C)(C)CSSCF

Energy above the relaxed shape: 0.24 eV

atom x y z Fx Fy Fz
C1 2.20 0.40 -0.42 0.66 0.88 0.28
C2 0.84 -0.15 -0.75 -0.57 0.23 0.26
C3 0.97 -1.36 -1.65 -2.27 0.37 -0.80
C4 0.03 0.94 -1.43 -1.93 0.35 0.83
C5 0.18 -0.54 0.60 0.43 0.00 -0.28
S6 -1.50 -1.23 0.56 -0.17 0.36 -0.12
S7 -2.68 0.45 0.76 0.04 -0.41 0.47
C8 -2.83 0.51 2.56 0.37 1.65 -0.62
F9 -1.66 1.02 3.14 -0.44 -0.13 -0.11
H10 2.70 0.71 -1.35 0.07 -0.27 0.29
H11 2.16 1.30 0.23 -0.16 -0.49 -0.30
H12 2.81 -0.34 0.12 0.11 -0.01 -0.20
H13 1.55 -2.11 -1.21 0.80 -1.29 0.94
H14 -0.06 -1.77 -1.87 1.20 0.29 0.19
H15 1.45 -1.14 -2.59 0.05 0.40 -0.38
H16 0.48 1.26 -2.34 0.57 0.25 -0.87
H17 -1.00 0.58 -1.70 0.92 0.24 0.25
H18 -0.12 1.85 -0.79 0.28 -0.91 -0.44
H19 0.16 0.33 1.25 -0.02 -0.10 0.13
H20 0.80 -1.32 1.04 -0.10 0.02 0.18
H21 -3.67 1.17 2.81 0.30 0.01 -0.15
H22 -2.99 -0.45 2.96 -0.12 -1.44 0.44

Bond to hydrogen, length, relaxed length, force on H away from its neighbour:
C1–H10 1.10 1.09 -0.29
C1–H11 1.11 1.10 -0.57
C1–H12 1.10 1.09 -0.03
C3–H13 1.05 1.10 1.77
C3–H14 1.13 1.09 -1.24
C3–H15 1.08 1.09 0.44
C4–H16 1.06 1.09 1.06
C4–H17 1.12 1.09 -0.98
C4–H18 1.12 1.10 -1.03
C5–H19 1.09 1.09 0.00
C5–H20 1.09 1.10 0.00
C8–H21 1.10 1.09 -0.26
C8–H22 1.05 1.09 1.50

# C#CC(=N)CC1CCC1

Energy above the relaxed shape: 1.69 eV

atom x y z Fx Fy Fz
C1 -3.06 -1.46 1.17 6.47 -0.33 -4.53
C2 -2.04 -1.51 0.45 -2.70 0.02 1.31
C3 -0.89 -1.62 -0.47 -3.62 -1.25 -2.01
N4 -1.04 -2.12 -1.69 1.81 1.45 2.16
C5 0.34 -1.13 0.07 3.82 -4.19 -0.54
C6 0.42 0.23 0.46 -0.36 4.22 -2.36
C7 0.28 1.25 -0.83 -1.54 1.75 5.31
C8 1.25 2.17 0.02 2.34 -2.01 -4.87
C9 1.77 0.96 0.74 -0.35 -0.87 3.83
H10 -3.86 -1.41 1.74 -3.38 0.20 2.45
H11 -1.98 -2.35 -1.97 -0.62 -0.13 0.55
H12 1.15 -1.40 -0.71 -1.04 0.51 1.16
H13 0.59 -1.72 0.98 -0.16 -0.18 -0.52
H14 -0.36 0.49 1.17 0.04 0.15 0.27
H15 -0.69 1.63 -1.16 -0.09 0.05 0.57
H16 0.72 0.93 -1.66 2.29 -1.95 -3.36
H17 1.97 2.73 -0.62 -0.17 -0.36 0.48
H18 0.75 2.85 0.53 -2.35 2.82 2.89
H19 2.01 1.06 1.90 -0.42 0.00 -2.32
H20 2.62 0.44 0.32 0.03 0.09 -0.46

Bond to hydrogen, length, relaxed length, force on H away from its neighbour:
C1–H10 0.98 1.06 4.18
N4–H11 1.01 1.01 0.46
C5–H12 1.16 1.09 -1.63
C5–H13 1.11 1.09 -0.37
C6–H14 1.09 1.09 0.18
C7–H15 1.09 1.09 -0.07
C7–H16 0.99 1.08 4.45
C8–H17 1.11 1.09 -0.57
C8–H18 0.99 1.10 4.63
C9–H19 1.19 1.09 -2.35
C9–H20 1.08 1.09 0.16